**Computed bond lengths and angles (gas phase, atoms numbered as in the SMILES, hydrogens last)**

c1onnc1CNCCC[C@@H]1CC[C@H]2CC[C@@H]12

bond: length (Å)
C1:O2: 1.335
O2:N3: 1.423
N3:N4: 1.256
N4:C5: 1.378
C5-C6: 1.492
C6-N7: 1.455
N7-C8: 1.458
C8-C9: 1.517
C9-C10: 1.526
C10-C11: 1.531
C11-C12: 1.537
C12-C13: 1.533
C13-C14: 1.528
C14-C15: 1.549
C15-C16: 1.547
C16-C17: 1.547
C5:C1: 1.352
C17-C11: 1.529
C17-C14: 1.567
C1-H18: 1.074
C6-H19: 1.090
C6-H20: 1.098
N7-H21: 1.011
C8-H22: 1.101
C8-H23: 1.091
C9-H24: 1.091
C9-H25: 1.094
C10-H26: 1.094
C10-H27: 1.093
C11-H28: 1.093
C12-H29: 1.090
C12-H30: 1.092
C13-H31: 1.091
C13-H32: 1.091
C14-H33: 1.088
C15-H34: 1.088
C15-H35: 1.090
C16-H36: 1.090
C16-H37: 1.088
C17-H38: 1.090

angle: value (degrees)
O2-C1-C5: 109.0
C1-O2-N3: 106.0
O2-N3-N4: 108.1
N3-N4-C5: 110.8
N4-C5-C6: 123.0
N4-C5-C1: 106.1
C6-C5-C1: 130.9
C5-C6-N7: 110.2
C6-N7-C8: 112.9
N7-C8-C9: 110.7
C8-C9-C10: 113.2
C9-C10-C11: 115.4
C10-C11-C12: 113.1
C10-C11-C17: 110.0

c1onnc1CSc1[nH]nc2cnnnc12

bond: length (Å)
C1:O2: 1.330
O2:N3: 1.431
N3:N4: 1.252
N4:C5: 1.381
C5-C6: 1.479
C6-S7: 1.826
S7-C8: 1.733
C8:N9: 1.350
N9:N10: 1.349
N10:C11: 1.337
C11:C12: 1.408
C12:N13: 1.310
N13:N14: 1.381
N14:N15: 1.290
N15:C16: 1.356
C5:C1: 1.355
C16:C8: 1.402
C16:C11: 1.407
C1-H17: 1.075
C6-H18: 1.089
C6-H19: 1.086
N9-H20: 1.007
C12-H21: 1.082

angle: value (degrees)
O2-C1-C5: 109.0
C1-O2-N3: 106.0
O2-N3-N4: 108.1
N3-N4-C5: 110.8
N4-C5-C6: 122.7
N4-C5-C1: 106.2
C6-C5-C1: 131.1
C5-C6-S7: 113.7
C6-S7-C8: 99.9
S7-C8-N9: 122.1
S7-C8-C16: 134.3
N9-C8-C16: 103.6
C8-N9-N10: 116.3
N9-N10-C11: 102.2

c1scc2c1CC[C@@H]1CCCC[C@@H]21

bond: length (Å)
C1:S2: 1.710
S2:C3: 1.709
C3:C4: 1.369
C4:C5: 1.431
C5-C6: 1.504
C6-C7: 1.526
C7-C8: 1.524
C8-C9: 1.524
C9-C10: 1.525
C10-C11: 1.525
C11-C12: 1.525
C12-C13: 1.527
C5:C1: 1.368
C13-C8: 1.532
C13-C4: 1.506
C1-H14: 1.078
C3-H15: 1.077
C6-H16: 1.094
C6-H17: 1.091
C7-H18: 1.095
C7-H19: 1.092
C8-H20: 1.099
C9-H21: 1.096
C9-H22: 1.092
C10-H23: 1.091
C10-H24: 1.094
C11-H25: 1.091
C11-H26: 1.094
C12-H27: 1.094
C12-H28: 1.091
C13-H29: 1.099

angle: value (degrees)
S2-C1-C5: 112.0
C1-S2-C3: 91.9
S2-C3-C4: 112.1
C3-C4-C5: 111.9
C3-C4-C13: 126.0
C5-C4-C13: 122.1
C4-C5-C6: 122.2
C4-C5-C1: 112.1
C6-C5-C1: 125.6
C5-C6-C7: 111.2
C6-C7-C8: 111.0
C7-C8-C9: 112.7
C7-C8-C13: 110.1
C9-C8-C13: 110.0

c1scc2c1CCC2

bond: length (Å)
C1:S2: 1.719
S2:C3: 1.719
C3:C4: 1.363
C4:C5: 1.423
C5-C6: 1.503
C6-C7: 1.545
C7-C8: 1.545
C5:C1: 1.363
C8-C4: 1.503
C1-H9: 1.077
C3-H10: 1.077
C6-H11: 1.088
C6-H12: 1.093
C7-H13: 1.088
C7-H14: 1.091
C8-H15: 1.088
C8-H16: 1.093

angle: value (degrees)
S2-C1-C5: 110.6
C1-S2-C3: 92.8
S2-C3-C4: 110.6
C3-C4-C5: 113.0
C3-C4-C8: 136.7
C5-C4-C8: 110.3
C4-C5-C6: 110.3
C4-C5-C1: 113.1
C6-C5-C1: 136.7
C5-C6-C7: 102.0
C6-C7-C8: 105.8
C7-C8-C4: 102.0

c1scc2c1CCCN2

bond: length (Å)
C1:S2: 1.708
S2:C3: 1.715
C3:C4: 1.370
C4:C5: 1.431
C5-C6: 1.503
C6-C7: 1.527
C7-C8: 1.520
C8-N9: 1.457
C5:C1: 1.366
N9-C4: 1.397
C1-H10: 1.077
C3-H11: 1.077
C6-H12: 1.090
C6-H13: 1.093
C7-H14: 1.091
C7-H15: 1.090
C8-H16: 1.099
C8-H17: 1.089
N9-H18: 1.007

angle: value (degrees)
S2-C1-C5: 112.4
C1-S2-C3: 92.0
S2-C3-C4: 111.4
C3-C4-C5: 112.6
C3-C4-N9: 126.2
C5-C4-N9: 121.1
C4-C5-C6: 121.4
C4-C5-C1: 111.6
C6-C5-C1: 126.9
C5-C6-C7: 110.0
C6-C7-C8: 110.1
C7-C8-N9: 109.3
C8-N9-C4: 115.7

c1scc2c1CCN2

bond: length (Å)
C1:S2: 1.720
S2:C3: 1.727
C3:C4: 1.363
C4:C5: 1.422
C5-C6: 1.502
C6-C7: 1.542
C7-N8: 1.476
C5:C1: 1.359
N8-C4: 1.401
C1-H9: 1.077
C3-H10: 1.076
C6-H11: 1.091
C6-H12: 1.087
C7-H13: 1.087
C7-H14: 1.095
N8-H15: 1.007

angle: value (degrees)
S2-C1-C5: 110.7
C1-S2-C3: 92.9
S2-C3-C4: 109.7
C3-C4-C5: 113.9
C3-C4-N8: 135.9
C5-C4-N8: 110.2
C4-C5-C6: 108.4
C4-C5-C1: 112.7
C6-C5-C1: 138.9
C5-C6-C7: 101.1
C6-C7-N8: 104.2
C7-N8-C4: 105.9